## Electron affinities of radicals (calculated, gas phase, 298.15 K, ±0.5 kcal/mol)

radical	anion	electron affinity (kcal/mol)
C=CC(=O)[CH]c1ccc(Cl)cc1	C=CC(=O)[CH-]c1ccc(Cl)cc1	56.1
C[N]C(=O)C[Si](C)(C)C	C[N-]C(=O)C[Si](C)(C)C	61.1
CNC(=O)[CH][Si](C)(C)C	CNC(=O)[CH-][Si](C)(C)C	44.7
[CH2]C(=O)OCSCCC	[CH2-]C(=O)OCSCCC	49.0
CCOc1cc([O])c(Br)c(P(C)C)c1	CCOc1cc([O-])c(Br)c(P(C)C)c1	61.2
[NH]CNc1cccc(C2CC2)c1	[NH-]CNc1cccc(C2CC2)c1	31.5
NC[N]c1cccc(C2CC2)c1	NC[N-]c1cccc(C2CC2)c1	40.3